**Reaction energies (calculated, isolated molecules, 298.15 K, from a machine-learned potential, ±3 kJ/mol)**

reaction	ΔH (kJ/mol)
NCCOC(=O)NCO + water, O -> ethanolamine, NCCO + O=C(O)NCO	9
NCCOC(=O)NCO + methane, C -> ethylamine, CCN + COC(=O)NCO	23
NCCOC(=O)NCO + water, O -> NCCOC(=O)O + NCO	34
NCCOC(=O)NCO + methane, C -> CCOC(=O)NCO + methylamine, CN	19
NCCOC(=O)NCO -> NCCOC(=O)NC=O + hydrogen, [H][H]	40
NCCOC(=O)NCO + chlorine, ClCl -> NCCOC(=O)NC(O)Cl + hydrogen chloride, Cl	-132
NCCOC(=O)NCO + chlorine, ClCl -> NCC(Cl)OC(=O)NCO + hydrogen chloride, Cl	-130
NCNC(=O)OCCl + water, O -> NCNC(=O)O + OCCl	4
NCNC(=O)OCCl + water, O -> NCNC(=O)OCO + hydrogen chloride, Cl	-11
NCNC(=O)OCCl + chlorine, ClCl -> NCNC(=O)OC(Cl)Cl + hydrogen chloride, Cl	-106
NCNC(=O)OCCl + water, O -> NCN + O=C(O)OCCl	44
NCNC(=O)OCCl + chlorine, ClCl -> NC(Cl)NC(=O)OCCl + hydrogen chloride, Cl	-126
NCNC(=O)OCF + chlorine, ClCl -> NCNC(=O)OC(F)Cl + hydrogen chloride, Cl	-115
NCNC(=O)OCF + water, O -> NCN + O=C(O)OCF	43
NCNC(=O)OCF + water, O -> NCNC(=O)O + OCF	0
NCNC(=O)OCF + chlorine, ClCl -> NC(Cl)NC(=O)OCF + hydrogen chloride, Cl	-127